# Castle cut from silicon, H92Si66, heated, 1.5 ps at each temperature, computed

| temperature (K) | bonds left from before heating | pieces | outcome |
| --- | --- | --- | --- |
| 300 | 100% | 1 | holds its shape |
| 700 | 100% | 1 | holds its shape |
| 1100 | 100% | 1 | holds its shape |
| 1600 | 100% | 1 | holds its shape |
| 2200 | 100% | 1 | holds its shape |

* * *

# Ladder cut from silicon carbide, C13H40Si14, heated, 1.5 ps at each temperature

{"temperature (K)": "300", "bonds left from before heating": "100%", "pieces": "1", "outcome": "holds its shape"}
{"temperature (K)": "700", "bonds left from before heating": "100%", "pieces": "1", "outcome": "bends but holds"}
{"temperature (K)": "1100", "bonds left from before heating": "100%", "pieces": "1", "outcome": "bends but holds"}
{"temperature (K)": "1600", "bonds left from before heating": "100%", "pieces": "1", "outcome": "holds its shape"}
{"temperature (K)": "2200", "bonds left from before heating": "100%", "pieces": "1", "outcome": "bends but holds"}

* * *

# Ring cut from germanium, Ge68H80, heated, 1.5 ps at each temperature

| temperature (K) | bonds left from before heating | pieces | outcome |
| --- | --- | --- | --- |
| 300 | 100% | 1 | holds its shape |
| 700 | 100% | 1 | holds its shape |
| 1100 | 100% | 1 | holds its shape |
| 1600 | 98% | 1 | holds its shape |
| 2200 | 95% | 1 | holds its shape |